Conformers (calculated, gas phase, atoms numbered as in the SMILES, hydrogens last, machine-learned potential, ±0.4 kJ/mol)

**O=COCO**

conformer: shape | ΔE (kJ/mol)
1: O1-C2-O3-C4 2°; C2-O3-C4-O5 -68°; O3-C4-O5-H9 74°; hydrogen bond O5-H···O1 2.24 Å | 0.00
2: O1-C2-O3-C4 0°; C2-O3-C4-O5 179°; O3-C4-O5-H9 69° | 14.08
3: O1-C2-O3-C4 -175°; C2-O3-C4-O5 75°; O3-C4-O5-H9 65° | 22.69

**O=COCc1ccc(Cl)cc1**

1: O1-C2-O3-C4 -1°; C2-O3-C4-C5 -86°; O3-C4-C5-C6 -85° | 0.00
2: O1-C2-O3-C4 0°; C2-O3-C4-C5 -180°; O3-C4-C5-C6 90° | 3.13
3: O1-C2-O3-C4 0°; C2-O3-C4-C5 -179°; O3-C4-C5-C6 -55° | 3.54
4: O1-C2-O3-C4 177°; C2-O3-C4-C5 -77°; O3-C4-C5-C6 -41° | 21.78
5: O1-C2-O3-C4 -180°; C2-O3-C4-C5 178°; O3-C4-C5-C6 143° | 26.28

**BrCOCOCC1CCC1**

1: Br1-C2-O3-C4 74°; C2-O3-C4-O5 61°; O3-C4-O5-C6 70°; C4-O5-C6-C7 -176°; O5-C6-C7-C8 71° | 0.00
2: Br1-C2-O3-C4 74°; C2-O3-C4-O5 61°; O3-C4-O5-C6 68°; C4-O5-C6-C7 174°; O5-C6-C7-C8 -170° | 2.23
3: Br1-C2-O3-C4 -73°; C2-O3-C4-O5 -62°; O3-C4-O5-C6 -72°; C4-O5-C6-C7 177°; O5-C6-C7-C8 48° | 2.57
4: Br1-C2-O3-C4 -74°; C2-O3-C4-O5 -61°; O3-C4-O5-C6 -73°; C4-O5-C6-C7 -85°; O5-C6-C7-C8 -171° | 4.47
5: Br1-C2-O3-C4 -69°; C2-O3-C4-O5 -59°; O3-C4-O5-C6 171°; C4-O5-C6-C7 -179°; O5-C6-C7-C8 -53° | 9.73